**Calculated electron affinities of radicals (gas phase, 298.15 K, from a machine-learned potential, ±3 kJ/mol)**

{"radical": "C1CCC2[N]OCC2C1", "anion": "C1CCC2[N-]OCC2C1", "electron_affinity_kj_per_mol": 30.3}
{"radical": "C#C[C](Nc1ccc([N+](=O)[O-])cc1)C(=O)O", "anion": "C#C[C-](Nc1ccc([N+](=O)[O-])cc1)C(=O)O", "electron_affinity_kj_per_mol": 237.2}
{"radical": "C#CC([N]c1ccc([N+](=O)[O-])cc1)C(=O)O", "anion": "C#CC([N-]c1ccc([N+](=O)[O-])cc1)C(=O)O", "electron_affinity_kj_per_mol": 352.4}
{"radical": "[C]#CC(Nc1ccc([N+](=O)[O-])cc1)C(=O)O", "anion": "[C-]#CC(Nc1ccc([N+](=O)[O-])cc1)C(=O)O", "electron_affinity_kj_per_mol": 415.5}
{"radical": "C#CC(Nc1ccc([N+](=O)[O-])cc1)C([O])=O", "anion": "C#CC(Nc1ccc([N+](=O)[O-])cc1)C(=O)[O-]", "electron_affinity_kj_per_mol": 451.3}